A distorted molecule: computed positions (Å) and forces (eV/Å, ±0.009); atoms in the order of the SMILES, hydrogens last

O=C[C@H](CCC(=O)O)Oc1ccccc1

Energy above the relaxed shape: 2.032 eV

atom  x (Å)   y (Å)   z (Å)   Fx (eV/Å)  Fy (eV/Å)  Fz (eV/Å)
O1    -2.101  -2.647  0.253   -1.950     -2.197     1.538
C2    -1.459  -1.931  -0.403  2.450      3.094      -1.056
C3    -1.049  -0.528  0.087   2.111      0.932      0.899
C4    -2.065  0.506   -0.173  -3.485     0.146      -0.576
C5    -1.842  1.936   0.368   2.466      -3.724     -1.816
C6    -2.877  2.833   0.065   -5.327     -0.558     -3.980
O7    -3.874  2.606   -0.642  1.423      -0.553     0.951
O8    -2.710  4.005   0.502   5.912      -0.190     3.941
O9    0.206   -0.034  -0.569  -3.977     -0.537     0.359
C10   1.290   -0.680  -0.239  4.976      2.010      -2.605
C11   2.462   -0.090  -0.956  -2.815     -3.188     3.030
C12   3.646   -0.664  -0.724  2.962      0.500      -1.111
C13   3.841   -1.742  0.122   -0.233     -0.343     2.348
C14   2.779   -2.178  0.932   1.790      -1.363     -1.091
C15   1.536   -1.699  0.616   -3.318     -0.641     1.878
H16   -1.026  -2.139  -1.384  -0.123     -0.475     -0.524
H17   -0.796  -0.536  1.173   -0.359     -0.377     -0.581
H18   -3.053  0.144   0.224   0.898      0.121      0.254
H19   -2.378  0.500   -1.225  0.695      0.404      -0.136
H20   -1.719  1.820   1.386   0.537      0.278      2.300
H21   -0.913  2.248   -0.099  0.200      0.562      0.319
H22   -3.298  4.618   0.287   -4.355     3.494      -1.803
H23   2.336   0.677   -1.604  -0.506     2.264      -1.747
H24   4.554   -0.228  -1.220  -0.946     -0.554     0.409
H25   4.844   -2.039  0.370   0.193      -0.302     -0.231
H26   2.850   -3.036  1.647   0.184      1.080      -0.685
H27   0.669   -2.102  1.173   0.599      0.118      -0.286